## Bond strengths, calculated (isolated molecules, 298.15 K, ±0.5 kcal/mol)

### Oc1cscc1Cc1ccccc1

| bond | radicals formed | bond dissociation enthalpy (kcal/mol) |
| --- | --- | --- |
| C-H | Oc1[c]scc1Cc1ccccc1 + [H] (hydrogen atom) | 119.5 |
| C-H | Oc1cs[c]c1Cc1ccccc1 + [H] (hydrogen atom) | 117.5 |
| C-H | Oc1cscc1Cc1cc[c]cc1 + [H] (hydrogen atom) | 113.1 |
| C-H | Oc1cscc1Cc1[c]cccc1 + [H] (hydrogen atom) | 112.7 |
| C-H | Oc1cscc1Cc1c[c]ccc1 + [H] (hydrogen atom) | 112.7 |
| C-O | [OH] (hydroxyl radical) + [c]1cscc1Cc1ccccc1 | 112.3 |
| C-C | Oc1[c]csc1 + [CH2]c1ccccc1 (benzyl radical) | 95.8 |
| C-C | [CH2]c1cscc1O + [c]1ccccc1 (phenyl radical) | 92.0 |
| C-H | Oc1cscc1[CH]c1ccccc1 + [H] (hydrogen atom) | 84.3 |
| O-H | [O]c1cscc1Cc1ccccc1 + [H] (hydrogen atom) | 82.3 |

### Oc1cscc1Cl

| bond | radicals formed | bond dissociation enthalpy (kcal/mol) |
| --- | --- | --- |
| C-H | Oc1[c]scc1Cl + [H] (hydrogen atom) | 119.8 |
| C-H | Oc1cs[c]c1Cl + [H] (hydrogen atom) | 119.5 |
| C-O | [OH] (hydroxyl radical) + Clc1[c]csc1 | 113.9 |
| C-Cl | Oc1[c]csc1 + [Cl] (chlorine atom) | 99.8 |
| O-H | [O]c1cscc1Cl + [H] (hydrogen atom) | 84.8 |

### Sc1ccsc1

| bond | radicals formed | bond dissociation enthalpy (kcal/mol) |
| --- | --- | --- |
| C-H | Sc1[c]scc1 + [H] (hydrogen atom) | 118.5 |
| C-H | Sc1c[c]sc1 + [H] (hydrogen atom) | 117.9 |
| C-H | Sc1[c]csc1 + [H] (hydrogen atom) | 115.8 |
| C-S | [SH] (sulfanyl radical) + [c]1ccsc1 | 89.3 |
| S-H | [S]c1ccsc1 + [H] (hydrogen atom) | 77.8 |

### Sc1cscc1C1CC1

| bond | radicals formed | bond dissociation enthalpy (kcal/mol) |
| --- | --- | --- |
| C-H | Sc1[c]scc1C1CC1 + [H] (hydrogen atom) | 118.4 |
| C-H | Sc1cs[c]c1C1CC1 + [H] (hydrogen atom) | 117.4 |
| C-C | Sc1[c]csc1 + [CH]1CC1 | 116.9 |
| C-H | Sc1cscc1C1[CH]C1 + [H] (hydrogen atom) | 109.0 |
| C-H | Sc1cscc1[C]1CC1 + [H] (hydrogen atom) | 98.4 |
| C-S | [SH] (sulfanyl radical) + [c]1cscc1C1CC1 | 90.3 |
| S-H | [S]c1cscc1C1CC1 + [H] (hydrogen atom) | 78.5 |

### Sc1cscc1S

| bond | radicals formed | bond dissociation enthalpy (kcal/mol) |
| --- | --- | --- |
| C-H | Sc1[c]scc1S + [H] (hydrogen atom) | 118.3 |
| C-S | [SH] (sulfanyl radical) + Sc1[c]csc1 | 92.1 |
| S-H | [S]c1cscc1S + [H] (hydrogen atom) | 77.2 |

### c1ccc(Cc2ccsc2)cc1

| bond | radicals formed | bond dissociation enthalpy (kcal/mol) |
| --- | --- | --- |
| C-H | [c]1sccc1Cc1ccccc1 + [H] (hydrogen atom) | 117.9 |
| C-H | [c]1cc(Cc2ccccc2)cs1 + [H] (hydrogen atom) | 117.5 |
| C-H | [c]1cscc1Cc1ccccc1 + [H] (hydrogen atom) | 115.0 |
| C-H | [c]1ccc(Cc2ccsc2)cc1 + [H] (hydrogen atom) | 112.9 |
| C-H | [c]1ccccc1Cc1ccsc1 + [H] (hydrogen atom) | 112.5 |
| C-H | [c]1cccc(Cc2ccsc2)c1 + [H] (hydrogen atom) | 112.5 |
| C-C | [CH2]c1ccccc1 (benzyl radical) + [c]1ccsc1 | 93.5 |
| C-C | [c]1ccccc1 (phenyl radical) + [CH2]c1ccsc1 | 91.1 |
| C-H | [CH](c1ccccc1)c1ccsc1 + [H] (hydrogen atom) | 82.8 |